Reaction enthalpies from bond strengths (computed, gas phase, 298.15 K, bond dissociation enthalpies in kcal/mol, ±0.5 kcal/mol)

CCCCCC(=O)OC + hydrogen sulfide, S → CCS + CCCC(=O)OC; broken C-C in CCCCCC(=O)OC 88.8, S-H in hydrogen sulfide, S 90.9; formed C-S in CCS 74.3, C-H in CCCC(=O)OC 101.8; ΔH 179.7 - 176.1 = 3.6 kcal/mol

CCCCCC1CC1 + water, O → CCCCCO + cyclopropane, C1CC1; broken C-C in CCCCCC1CC1 98.2, O-H in water, O 118.6; formed C-O in CCCCCO 93.8, C-H in cyclopropane, C1CC1 108.7; ΔH 216.8 - 202.5 = 14.3 kcal/mol